## Bonds broken and formed, computed (gas phase, 298.15 K, bond dissociation enthalpies in kcal/mol, ±0.5 kcal/mol)

COC(=O)CNCCl + CCl → CNCCl + COC(=O)CCl; broken N-C in COC(=O)CNCCl 82.8, C-Cl in CCl 83.6; formed N-C in CNCCl 86.0, C-Cl in COC(=O)CCl 76.2; ΔH 166.4 - 162.2 = 4.2 kcal/mol